## Computed conformers (isolated molecules, atoms numbered as in the SMILES, hydrogens last, ±0.4 kJ/mol)

### CO/C(Cc1ccco1)=N/CCC(=O)O

conformer: shape | energy above the lowest (kJ/mol)
1: C1-O2-C3-C4 177°; O2-C3-C4-C5 -90°; C3-C4-C5-C6 111°; C3-N10-C11-C12 121°; N10-C11-C12-C13 -70° | 0.0
2: C1-O2-C3-C4 -176°; O2-C3-C4-C5 90°; C3-C4-C5-C6 -105°; C3-N10-C11-C12 126°; N10-C11-C12-C13 61°; hydrogen bond O15-H···N10 1.78 Å | 0.8
3: C1-O2-C3-C4 -177°; O2-C3-C4-C5 112°; C3-C4-C5-C6 125°; C3-N10-C11-C12 109°; N10-C11-C12-C13 61°; hydrogen bond O15-H···N10 1.79 Å | 2.2
4: C1-O2-C3-C4 -179°; O2-C3-C4-C5 116°; C3-C4-C5-C6 121°; C3-N10-C11-C12 103°; N10-C11-C12-C13 -174° | 2.6
5: C1-O2-C3-C4 -179°; O2-C3-C4-C5 110°; C3-C4-C5-C6 -66°; C3-N10-C11-C12 101°; N10-C11-C12-C13 178° | 4.9

### CO/C(Cc1ccco1)=N\CCC(=O)O

1: C1-O2-C3-C4 3°; O2-C3-C4-C5 76°; C3-C4-C5-C6 25°; C3-N10-C11-C12 -152°; N10-C11-C12-C13 65° | 0.0
2: C1-O2-C3-C4 4°; O2-C3-C4-C5 77°; C3-C4-C5-C6 39°; C3-N10-C11-C12 -180°; N10-C11-C12-C13 61°; hydrogen bond O15-H···N10 1.81 Å | 0.1
3: C1-O2-C3-C4 -9°; O2-C3-C4-C5 -70°; C3-C4-C5-C6 136°; C3-N10-C11-C12 161°; N10-C11-C12-C13 61°; hydrogen bond O15-H···N10 1.80 Å | 4.0
4: C1-O2-C3-C4 7°; O2-C3-C4-C5 75°; C3-C4-C5-C6 48°; C3-N10-C11-C12 -93°; N10-C11-C12-C13 -60°; hydrogen bond O15-H···N10 1.79 Å | 4.2

### CO/C(Cc1ccco1)=N/CCCO

1: C1-O2-C3-C4 -176°; O2-C3-C4-C5 111°; C3-C4-C5-C6 128°; C3-N10-C11-C12 109°; N10-C11-C12-C13 63°; hydrogen bond O14-H···N10 1.97 Å | 0.0
2: C1-O2-C3-C4 177°; O2-C3-C4-C5 -77°; C3-C4-C5-C6 113°; C3-N10-C11-C12 -141°; N10-C11-C12-C13 64° | 0.4
3: C1-O2-C3-C4 -179°; O2-C3-C4-C5 111°; C3-C4-C5-C6 120°; C3-N10-C11-C12 -155°; N10-C11-C12-C13 -58°; hydrogen bond O14-H···N10 1.96 Å | 0.6
4: C1-O2-C3-C4 -177°; O2-C3-C4-C5 93°; C3-C4-C5-C6 25°; C3-N10-C11-C12 161°; N10-C11-C12-C13 -60° | 8.3
5: C1-O2-C3-C4 -177°; O2-C3-C4-C5 97°; C3-C4-C5-C6 95°; C3-N10-C11-C12 112°; N10-C11-C12-C13 178° | 10.3

### CO/C(Cc1ccco1)=N\CCO

1: C1-O2-C3-C4 8°; O2-C3-C4-C5 74°; C3-C4-C5-C6 24°; C3-N10-C11-C12 178°; N10-C11-C12-O13 56°; hydrogen bond O13-H···N10 2.27 Å | 0.0
2: C1-O2-C3-C4 -5°; O2-C3-C4-C5 -74°; C3-C4-C5-C6 -28°; C3-N10-C11-C12 170°; N10-C11-C12-O13 56°; hydrogen bond O13-H···N10 2.26 Å | 0.6
3: C1-O2-C3-C4 11°; O2-C3-C4-C5 73°; C3-C4-C5-C6 19°; C3-N10-C11-C12 -174°; N10-C11-C12-O13 -56°; hydrogen bond O13-H···N10 2.27 Å | 0.7
4: C1-O2-C3-C4 -2°; O2-C3-C4-C5 175°; C3-C4-C5-C6 103°; C3-N10-C11-C12 -172°; N10-C11-C12-O13 -55°; hydrogen bond O13-H···N10 2.24 Å | 6.0

### CO/C(Cc1ccco1)=N/COC(C)=O

1: C1-O2-C3-C4 178°; O2-C3-C4-C5 -94°; C3-C4-C5-C6 108°; C3-N10-C11-O12 124°; N10-C11-O12-C13 -79° | 0.0
2: C1-O2-C3-C4 -180°; O2-C3-C4-C5 109°; C3-C4-C5-C6 125°; C3-N10-C11-O12 -125°; N10-C11-O12-C13 81° | 1.3
3: C1-O2-C3-C4 -177°; O2-C3-C4-C5 95°; C3-C4-C5-C6 19°; C3-N10-C11-O12 168°; N10-C11-O12-C13 -75° | 3.5
4: C1-O2-C3-C4 -178°; O2-C3-C4-C5 114°; C3-C4-C5-C6 120°; C3-N10-C11-O12 98°; N10-C11-O12-C13 -168° | 7.3
5: C1-O2-C3-C4 179°; O2-C3-C4-C5 -112°; C3-C4-C5-C6 -115°; C3-N10-C11-O12 160°; N10-C11-O12-C13 -178° | 9.7

### CO/C(Cc1ccco1)=N\COC(C)=O

1: C1-O2-C3-C4 -1°; O2-C3-C4-C5 79°; C3-C4-C5-C6 26°; C3-N10-C11-O12 -157°; N10-C11-O12-C13 73° | 0.0
2: C1-O2-C3-C4 -8°; O2-C3-C4-C5 -71°; C3-C4-C5-C6 -31°; C3-N10-C11-O12 -178°; N10-C11-O12-C13 180° | 8.0
3: C1-O2-C3-C4 23°; O2-C3-C4-C5 78°; C3-C4-C5-C6 97°; C3-N10-C11-O12 171°; N10-C11-O12-C13 -79° | 8.5